Effects of one substituent, computed (isolated molecules, 298.15 K, from a machine-learned potential, ±0.02 eV):

Bond dissociation enthalpy:

| substituent | molecule | product | bond dissociation enthalpy (eV) |
| --- | --- | --- | --- |
| cyano | N#CCC(O)(O)c1ccc([N+](=O)[O-])cc1 | N#CC[C](O)c1ccc([N+](=O)[O-])cc1 + [OH] | 3.826 |
| carboxymethyl | O=C(O)CCC(O)(O)c1ccc([N+](=O)[O-])cc1 | O=C(O)CC[C](O)c1ccc([N+](=O)[O-])cc1 + [OH] | 3.698 |
| methoxycarbonyl | COC(=O)CC(O)(O)c1ccc([N+](=O)[O-])cc1 | COC(=O)C[C](O)c1ccc([N+](=O)[O-])cc1 + [OH] | 3.759 |
| chloro | O=[N+]([O-])c1ccc(C(O)(O)CCl)cc1 | O=[N+]([O-])c1ccc([C](O)CCl)cc1 + [OH] | 3.767 |
| allyl | C=CCCC(O)(O)c1ccc([N+](=O)[O-])cc1 | C=CCC[C](O)c1ccc([N+](=O)[O-])cc1 + [OH] | 3.760 |
| H | CC(O)(O)c1ccc([N+](=O)[O-])cc1 | C[C](O)c1ccc([N+](=O)[O-])cc1 + [OH] | 3.749 |

| substituent | molecule | product | bond dissociation enthalpy (eV) |
| --- | --- | --- | --- |
| H | N#CCCCl | N#C[CH]CCl + [H] | 4.075 |
| ethyl | CCC(Cl)CC#N | CCC(Cl)[CH]C#N + [H] | 4.079 |
| cyano | N#CCC(Cl)C#N | N#C[CH]C(Cl)C#N + [H] | 4.103 |
| isopropyl | CC(C)C(Cl)CC#N | CC(C)C(Cl)[CH]C#N + [H] | 4.072 |
| chloro | N#CCC(Cl)Cl | N#C[CH]C(Cl)Cl + [H] | 4.089 |
| acetamido | CC(=O)NC(Cl)CC#N | CC(=O)NC(Cl)[CH]C#N + [H] | 4.043 |
| hydroxymethyl | N#CCC(Cl)CO | N#C[CH]C(Cl)CO + [H] | 4.076 |

Proton affinity:

| substituent | molecule | product | proton affinity (eV) |
| --- | --- | --- | --- |
| formyl | O=Cc1ccc(O)nn1 | O=Cc1ccc(O)[nH+]n1 | 9.065 |
| nitro | O=[N+]([O-])c1ccc(O)nn1 | O=[N+]([O-])c1ccc(O)[nH+]n1 | 8.742 |
| H | Oc1cccnn1 | Oc1cccn[nH+]1 | 9.340 |
| bromo | Oc1ccc(Br)nn1 | Oc1ccc(Br)n[nH+]1 | 9.163 |
| benzyl | Oc1ccc(Cc2ccccc2)nn1 | Oc1ccc(Cc2ccccc2)n[nH+]1 | 9.602 |
| cyano | N#Cc1ccc(O)nn1 | N#Cc1ccc(O)[nH+]n1 | 8.799 |
| acetyl | CC(=O)c1ccc(O)nn1 | CC(=O)c1ccc(O)[nH+]n1 | 9.199 |
| trifluoromethyl | Oc1ccc(C(F)(F)F)nn1 | Oc1ccc(C(F)(F)F)n[nH+]1 | 8.954 |
| hydroxymethyl | OCc1ccc(O)nn1 | OCc1ccc(O)[nH+]n1 | 9.448 |
| vinyl | C=Cc1ccc(O)nn1 | C=Cc1ccc(O)[nH+]n1 | 9.482 |
| cyclopropyl | Oc1ccc(C2CC2)nn1 | Oc1ccc(C2CC2)n[nH+]1 | 9.562 |
| isopropyl | CC(C)c1ccc(O)nn1 | CC(C)c1ccc(O)[nH+]n1 | 9.590 |